Heats of reaction (calculated, isolated molecules, 298.15 K, ±0.8 kcal/mol)

| reaction | type | reaction enthalpy (kcal/mol) | Gibbs energy of reaction (kcal/mol) | log10 K |
| --- | --- | --- | --- | --- |
| CC(C)C1CC(N(C)C)CCC1=O + ClCl -> CC(C)C1CC(Cl)(N(C)C)CCC1=O + Cl | chlorination of a saturated carbon | -37.3 | -36.5 | 26.7 |
| CC(C)C1CC(N(C)C)CCC1=O + C -> CC + CCC1CC(N(C)C)CCC1=O | exchange of groups with methane | 2.4 | 1.4 | -1.0 |
| CC(C)C1CC(N(C)C)CCC1=O + O -> CC(C)C1CC(N(C)C)CCC1(O)O | hydration of the carbonyl group | -5.0 | 6.9 | -5.0 |
| CC(C)C1CC(N(C)C)CCC1=O + C#N -> CC(C)C1CC(N(C)C)CCC1(O)C#N | addition of hydrogen cyanide to the carbonyl group | -11.0 | 0.4 | -0.3 |
| CC(C)C1CC(N(C)C)CCC1=O + CO -> COC1(O)CCC(N(C)C)CC1C(C)C | addition of methanol to the carbonyl group | -7.5 | 5.9 | -4.3 |
| CC(C)C1CC(N(C)C)CCC1=O + CN -> CN=C1CCC(N(C)C)CC1C(C)C + O | imine formation with methylamine | 0.5 | 1.6 | -1.2 |
| CC(C)C1CC(N(C)C)CCC1=O + ClCl -> CC(C)C1CC(N(C)CCl)CCC1=O + Cl | chlorination of a saturated carbon | -34.9 | -34.2 | 25.1 |
| CC(C)C1CC(N(C)C)CCC1=O + C -> CC1CC(N(C)C)CCC1=O + CCC | exchange of groups with methane | 2.1 | 0.1 | -0.1 |